**Computed conformers of C=C[C@H](OC(=O)CC(=O)OC)[S@](C)=O (gas phase, atoms numbered as in the SMILES, hydrogens last, machine-learned potential, ±0.4 kJ/mol)**

{"conformer": "1", "shape": "C1-C2-C3-O4 -2°; C2-C3-O4-C5 156°; C3-O4-C5-O6 -4°; O4-C5-C7-C8 -71°; C5-C7-C8-O9 1°", "energy_above_the_lowest_kj_per_mol": 0.0}
{"conformer": "2", "shape": "C1-C2-C3-O4 -4°; C2-C3-O4-C5 152°; C3-O4-C5-O6 -6°; O4-C5-C7-C8 -97°; C5-C7-C8-O9 -146°", "energy_above_the_lowest_kj_per_mol": 4.2}
{"conformer": "3", "shape": "C1-C2-C3-O4 7°; C2-C3-O4-C5 128°; C3-O4-C5-O6 2°; O4-C5-C7-C8 -90°; C5-C7-C8-O9 2°", "energy_above_the_lowest_kj_per_mol": 5.9}
{"conformer": "4", "shape": "C1-C2-C3-O4 9°; C2-C3-O4-C5 98°; C3-O4-C5-O6 -3°; O4-C5-C7-C8 73°; C5-C7-C8-O9 4°", "energy_above_the_lowest_kj_per_mol": 6.4}
{"conformer": "5", "shape": "C1-C2-C3-O4 -135°; C2-C3-O4-C5 148°; C3-O4-C5-O6 -12°; O4-C5-C7-C8 52°; C5-C7-C8-O9 -132°", "energy_above_the_lowest_kj_per_mol": 8.2}